Calculated conformers (isolated molecules, atoms numbered as in the SMILES, hydrogens last, from a machine-learned potential, ±0.1 kcal/mol)

CO[C@]12NCN[C@H]1CC[C@]2(SC)C(F)(F)F

conformer	shape	energy above the lowest (kcal/mol)
1	C1-O2-C3-N4 58°; C9-C10-S11-C12 167°; C9-C10-C13-F14 -67°	0.00
2	C1-O2-C3-N4 -46°; C9-C10-S11-C12 -45°; C9-C10-C13-F14 -63°	0.96
3	C1-O2-C3-N4 -55°; C9-C10-S11-C12 -38°; C9-C10-C13-F14 -180°	2.42
4	C1-O2-C3-N4 69°; C9-C10-S11-C12 161°; C9-C10-C13-F14 171°	3.17
5	C1-O2-C3-N4 -34°; C9-C10-S11-C12 -173°; C9-C10-C13-F14 69°	4.30

CO[C@]12NCN[C@H]1CC[C@@]2(SC)C(F)(F)F

conformer	shape	energy above the lowest (kcal/mol)
1	C1-O2-C3-N4 59°; C9-C10-S11-C12 40°; C9-C10-C13-F14 172°	0.00
2	C1-O2-C3-N4 -54°; C9-C10-S11-C12 44°; C9-C10-C13-F14 -67°	0.82
3	C1-O2-C3-N4 57°; C9-C10-S11-C12 170°; C9-C10-C13-F14 -70°	0.82
4	C1-O2-C3-N4 -58°; C9-C10-S11-C12 46°; C9-C10-C13-F14 41°	1.82
5	C1-O2-C3-N4 56°; C9-C10-S11-C12 171°; C9-C10-C13-F14 50°	3.11

CO[C@]12NCN[C@@H]1CC[C@@]2(SC)C(F)(F)F

conformer	shape	energy above the lowest (kcal/mol)
1	C1-O2-C3-N4 -37°; C9-C10-S11-C12 177°; C9-C10-C13-F14 -71°	0.00
2	C1-O2-C3-N4 -36°; C9-C10-S11-C12 58°; C9-C10-C13-F14 59°	0.99
3	C1-O2-C3-N4 -35°; C9-C10-S11-C12 -35°; C9-C10-C13-F14 64°	1.22
4	C1-O2-C3-N4 48°; C9-C10-S11-C12 -161°; C9-C10-C13-F14 62°	3.32

NC(=O)c1cccc2ccc(Cl)cc12

conformer	shape	energy above the lowest (kcal/mol)
1	H15-N1-C2-O3 162°; N1-C2-C4-C5 -40°	0.00
2	H15-N1-C2-O3 -9°; N1-C2-C4-C5 -137°	0.95

O=C(O)[C@H](c1ccccc1)c1ccco1

conformer	shape	energy above the lowest (kcal/mol)
1	O1-C2-O3-H16 -1°; O1-C2-C4-C5 88°; C2-C4-C5-C6 129°; C2-C4-C11-C12 121°	0.00
2	O1-C2-O3-H16 0°; O1-C2-C4-C5 -95°; C2-C4-C5-C6 -61°; C2-C4-C11-C12 126°	0.59
3	O1-C2-O3-H16 1°; O1-C2-C4-C5 14°; C2-C4-C5-C6 -64°; C2-C4-C11-C12 -131°	1.54
4	O1-C2-O3-H16 -1°; O1-C2-C4-C5 -131°; C2-C4-C5-C6 -83°; C2-C4-C11-C12 -121°	2.30
5	O1-C2-O3-H16 176°; O1-C2-C4-C5 -14°; C2-C4-C5-C6 -51°; C2-C4-C11-C12 117°	3.25

CCO[C@]12CCC[C@H]1[C@H]([N+](=O)[O-])CN2C

conformer	shape	energy above the lowest (kcal/mol)
1	C1-C2-O3-C4 158°; C2-O3-C4-C5 56°; C8-C9-N10-O11 132°	0.00
2	C1-C2-O3-C4 -161°; C2-O3-C4-C5 73°; C8-C9-N10-O11 134°	0.38
3	C1-C2-O3-C4 -171°; C2-O3-C4-C5 175°; C8-C9-N10-O11 -51°	1.17
4	C1-C2-O3-C4 179°; C2-O3-C4-C5 54°; C8-C9-N10-O11 24°	1.21